Computed positions (Å), relaxed molecules. Atoms in the order of the SMILES, hydrogens last

atom x y z
C1 -1.545 4.813 0.320
C2 -0.411 3.829 0.461
O3 0.752 4.153 0.328
N4 -0.787 2.540 0.735
C5 0.138 1.505 0.869
C6 -0.194 0.230 1.082
C7 0.821 -0.864 1.216
C8 0.687 -1.910 0.134
C9 0.431 -3.242 0.446
C10 0.309 -4.205 -0.552
C11 0.447 -3.822 -1.877
Cl12 0.300 -5.009 -3.130
C13 0.703 -2.499 -2.217
C14 0.818 -1.553 -1.209
H15 -1.623 5.100 -0.727
H16 -2.501 4.416 0.652
H17 -1.301 5.703 0.893
H18 -1.765 2.330 0.825
H19 1.162 1.839 0.785
H20 -1.239 -0.055 1.142
H21 1.821 -0.427 1.184
H22 0.718 -1.352 2.187
H23 0.328 -3.538 1.481
H24 0.110 -5.238 -0.307
H25 0.809 -2.222 -3.256
H26 1.010 -0.520 -1.468

Bonds of each atom but hydrogen, with their lengths:
C1: C2 1.508, H15 1.088, H16 1.087, H17 1.086
C2: C1 1.508, O3 1.215, N4 1.370
O3: C2 1.215
N4: C2 1.370, C5 1.395, H18 1.004
C5: N4 1.395, C6 1.335, H19 1.080
C6: C5 1.335, C7 1.498, H20 1.085
C7: C6 1.498, C8 1.511, H21 1.092, H22 1.092
C8: C7 1.511, C9 1.392, C14 1.396
C9: C8 1.392, C10 1.392, H23 1.081
C10: C9 1.392, C11 1.386, H24 1.080
C11: C10 1.386, Cl12 1.732, C13 1.390
Cl12: C11 1.732
C13: C11 1.390, C14 1.387, H25 1.081
C14: C8 1.396, C13 1.387, H26 1.082

Double bonds: C2=O3, C5=C6
Aromatic bonds: C8:C9, C8:C14, C9:C10, C10:C11, C11:C13, C13:C14

SMILES: CC(=O)N/C=C/Cc1ccc(Cl)cc1

atom x y z
C1 1.014 2.956 0.622
C2 0.048 1.786 0.788
C3 0.179 1.252 2.220
C4 -1.378 2.304 0.571
C5 0.334 0.658 -0.197
C6 1.375 0.708 -1.123
C7 1.601 -0.347 -2.004
C8 0.792 -1.472 -1.976
C9 -0.256 -1.545 -1.060
C10 -1.130 -2.766 -0.997
C11 -0.639 -3.787 -0.001
F12 -0.614 -3.302 1.245
F13 -1.437 -4.864 0.011
F14 0.596 -4.215 -0.286
C15 -0.472 -0.484 -0.187
H16 0.945 3.395 -0.373
H17 2.046 2.653 0.797
H18 0.766 3.731 1.347
H19 1.189 0.883 2.402
H20 -0.033 2.047 2.935
H21 -0.516 0.434 2.409
H22 -2.118 1.521 0.726
H23 -1.499 2.685 -0.444
H24 -1.593 3.112 1.270
H25 2.020 1.572 -1.171
H26 2.414 -0.285 -2.715
H27 0.972 -2.293 -2.656
H28 -2.146 -2.510 -0.703
H29 -1.173 -3.268 -1.963
H30 -1.289 -0.557 0.519

Bonds of each atom but hydrogen, with their lengths:
C1: C2 1.526, H16 1.090, H17 1.090, H18 1.090
C2: C1 1.526, C3 1.534, C4 1.533, C5 1.525
C3: C2 1.534, H19 1.091, H20 1.090, H21 1.090
C4: C2 1.533, H22 1.088, H23 1.091, H24 1.090
C5: C2 1.525, C6 1.394, C15 1.398
C6: C5 1.394, C7 1.393, H25 1.079
C7: C6 1.393, C8 1.386, H26 1.082
C8: C7 1.386, C9 1.394, H27 1.081
C9: C8 1.394, C10 1.503, C15 1.391
C10: C9 1.503, C11 1.508, H28 1.088, H29 1.089
C11: C10 1.508, F12 1.337, F13 1.340, F14 1.338
F12: C11 1.337
F13: C11 1.340
F14: C11 1.338
C15: C5 1.398, C9 1.391, H30 1.082

Aromatic bonds: C5:C6, C5:C15, C6:C7, C7:C8, C8:C9, C9:C15

SMILES: CC(C)(C)c1cccc(CC(F)(F)F)c1